Calculated proton affinities (isolated molecules, 298.15 K, ±0.4 kcal/mol):

C=CC(O)F:

| ion formed | atom | proton affinity (kcal/mol) |
| --- | --- | --- |
| C=CC([OH2+])F | O | 176.3 |

C=CC(O)N(C)C:

| ion formed | atom | proton affinity (kcal/mol) |
| --- | --- | --- |
| C=CC(O)[NH+](C)C | N | 227.4 |

C=CC(O)OC(C)=O:

| ion formed | atom | proton affinity (kcal/mol) |
| --- | --- | --- |
| C=CC(O)OC(C)=[OH+] | O | 199.8 |

C=CC(O)P(C)C:

| ion formed | atom | proton affinity (kcal/mol) |
| --- | --- | --- |
| C=CC(O)[PH+](C)C | P | 227.5 |
| C=CC([OH2+])P(C)C | O | 193.2 |

C=CC(O)SC:

| ion formed | atom | proton affinity (kcal/mol) |
| --- | --- | --- |
| C=CC(O)[SH+]C | S | 200.0 |

C=CC(O)[SiH3]:

| ion formed | atom | proton affinity (kcal/mol) |
| --- | --- | --- |
| C=CC([OH2+])[SiH3] | O | 188.0 |